Electron affinities of radicals, computed (gas phase, 298.15 K, ±0.5 kcal/mol):

radical,anion,electron affinity (kcal/mol)
NC(=O)[C]1CC(c2ccccc2)CO1,NC(=O)[C-]1CC(c2ccccc2)CO1,25.9
NC(=O)C1CO[C](C(=O)O)C1,NC(=O)C1CO[C-](C(=O)O)C1,36.7
NC(=O)[C]1COC(Br)C1,NC(=O)[C-]1COC(Br)C1,43.5
NC(=O)[C]1COC(C(=O)O)C1,NC(=O)[C-]1COC(C(=O)O)C1,47.7
[NH]C(=O)C1CC(c2ccccc2)CO1,[NH-]C(=O)C1CC(c2ccccc2)CO1,71.3
[NH]C(=O)C1COC(Br)C1,[NH-]C(=O)C1COC(Br)C1,77.8
[NH]C(=O)C1COC(C(=O)O)C1,[NH-]C(=O)C1COC(C(=O)O)C1,80.5
NC(=O)C1COC(C([O])=O)C1,NC(=O)C1COC(C(=O)[O-])C1,97.3